A distorted molecule, calculated positions (Å), displacements from the relaxed shape (Å), forces (eV/Å, ±0.009) and work on the way back, half of force times distance (eV). Atoms in the order of the SMILES, hydrogens last

## FC(F)(F)O[C@@H]1C=CCC[C@H]1[SiH3]

Positions:
F1 1.611 -1.796 2.526
C2 1.981 -1.827 1.203
F3 2.991 -0.897 1.115
F4 2.498 -2.972 0.923
O5 0.984 -1.579 0.368
C6 0.250 -0.337 0.565
C7 -0.956 -0.589 1.194
C8 -2.154 -0.097 0.940
C9 -2.308 0.830 -0.252
C10 -0.969 1.293 -0.725
C11 -0.025 0.285 -0.840
Si12 1.507 0.761 -1.762
H13 0.907 0.260 1.095
H14 -0.941 -1.282 2.193
H15 -3.068 -0.364 1.518
H16 -2.961 0.391 -1.043
H17 -3.052 1.589 0.074
H18 -1.224 1.833 -1.752
H19 -0.625 2.050 -0.011
H20 -0.429 -0.569 -1.445
H21 2.491 -0.324 -1.981
H22 1.189 1.276 -3.044
H23 2.200 1.893 -0.967

Displacements:
F1 -0.015 -0.027 0.047
C2 -0.015 -0.018 0.014
F3 0.020 0.001 0.061
F4 -0.011 0.028 -0.019
O5 0.005 0.021 0.016
C6 -0.011 0.010 0.032
C7 0.048 0.032 -0.097
C8 0.027 -0.001 -0.006
C9 0.053 -0.004 -0.037
C10 0.054 -0.065 0.003
C11 -0.024 0.064 0.014
Si12 -0.053 -0.026 -0.024
H13 0.005 -0.067 -0.010
H14 -0.021 -0.010 0.041
H15 -0.010 -0.017 -0.012
H16 -0.074 0.084 -0.025
H17 -0.044 -0.075 -0.003
H18 -0.066 -0.025 -0.064
H19 0.015 -0.060 0.020
H20 0.022 0.016 0.000
H21 -0.028 -0.011 -0.043
H22 0.020 -0.063 0.007
H23 0.001 0.037 -0.027

Forces:
F1 0.170 -0.167 -1.084
C2 0.407 1.767 1.089
F3 -0.744 -0.413 0.012
F4 0.313 -1.178 -0.056
O5 -0.290 -0.289 -0.346
C6 2.006 -0.226 -3.593
C7 -3.198 -3.243 6.173
C8 -1.224 0.365 -1.350
C9 -2.699 -0.631 1.065
C10 -3.933 5.272 -1.795
C11 2.986 -4.932 -0.574
Si12 1.697 0.695 1.308
H13 1.095 1.596 1.274
H14 0.349 1.604 -2.494
H15 1.045 0.161 -0.410
H16 0.930 -0.395 0.205
H17 1.041 0.432 -0.078
H18 1.037 -0.787 1.909
H19 0.029 0.260 -0.255
H20 0.094 0.419 0.392
H21 -0.196 -0.018 0.187
H22 -0.491 0.451 -1.069
H23 -0.424 -0.745 -0.509

Work:
F1 0.024
C2 0.011
F3 0.007
F4 0.018
O5 0.007
C6 0.070
C7 0.428
C8 0.013
C9 0.090
C10 0.280
C11 0.198
Si12 0.070
H13 0.057
H14 0.063
H15 0.004
H16 0.054
H17 0.039
H18 0.085
H19 0.010
H20 -0.004
H21 0.001
H22 0.023
H23 0.007

Sum of the work: 1.554 eV. Energy above the relaxed shape: 1.525 eV